# Weakest bonds of unstable molecules (computed, isolated molecules, 298.15 K, from a machine-learned potential, ±0.5 kcal/mol)

| molecule | weakest bond | bond dissociation enthalpy (kcal/mol) |
| --- | --- | --- |
| O=[N+]([O-])Oc1ccc(Cl)cc1 | N-O | 16.4 |
| CC(C=O)OO | O-O | 45.1 |